## Tautomers (calculated, gas phase, 298.15 K, ±1.9 kJ/mol)

| tautomer A | tautomer B | ΔH (A to B) (kJ/mol) | ΔG (A to B) (kJ/mol) |
| --- | --- | --- | --- |
| CSC(NCC#N)=C(O)O | CSC(NCC#N)C(=O)O | -74 | -73 |
| CC=C1C=CC(C(C)C)=N1 | C=Cc1ccc(C(C)C)[nH]1 | -26 | -26 |